**Tautomeric equilibria (computed, isolated molecules, 298.15 K, from a machine-learned potential, ±0.014 eV)**

tautomer A: tautomer B; ΔH (A to B) (eV); ΔG (A to B) (eV)
- COC(=O)C(=N)CC=O: COC(=O)C(=N)C=CO; -0.183; -0.138
- COC(=O)C(=N)CC=O: COC(=O)C(N)=CC=O; -0.476; -0.448
- COC(=O)C(C)=N: C=C(N)C(=O)OC; 0.056; 0.072
- COC(=O)CC=N: COC(O)=CC=N; 0.374; 0.456
- COC(=O)CC=N: COC(=O)C=CN; -0.371; -0.352